Conformers (computed, gas phase, atoms numbered as in the SMILES, hydrogens last, ±0.4 kJ/mol):

c1nnc2cc(NC[C@H]3COC[C@H]4[C@H]5NCN[C@@]345)ccc2n1:

{"conformer": "1", "shape": "C5-C6-N7-C8 -19°; C6-N7-C8-C9 -65°; N7-C8-C9-C10 -166°; hydrogen bond N17-H···O11 2.29 Å", "energy_above_the_lowest_kj_per_mol": 0.00}
{"conformer": "2", "shape": "C5-C6-N7-C8 -13°; C6-N7-C8-C9 178°; N7-C8-C9-C10 -59°; hydrogen bond N7-H···N17 2.04 Å; hydrogen bond N17-H···O11 2.23 Å", "energy_above_the_lowest_kj_per_mol": 2.19}
{"conformer": "3", "shape": "C5-C6-N7-C8 -20°; C6-N7-C8-C9 -65°; N7-C8-C9-C10 -165°; hydrogen bond N17-H···O11 2.27 Å", "energy_above_the_lowest_kj_per_mol": 3.49}
{"conformer": "4", "shape": "C5-C6-N7-C8 -12°; C6-N7-C8-C9 178°; N7-C8-C9-C10 -59°; hydrogen bond N7-H···N17 2.04 Å; hydrogen bond N17-H···O11 2.22 Å", "energy_above_the_lowest_kj_per_mol": 5.52}
{"conformer": "5", "shape": "C5-C6-N7-C8 146°; C6-N7-C8-C9 -57°; N7-C8-C9-C10 -164°; hydrogen bond N17-H···O11 2.27 Å", "energy_above_the_lowest_kj_per_mol": 7.41}

O=S(=O)(Nc1cccc2ncc3ccccc3c12)c1ccccc1:

{"conformer": "1", "shape": "O1-S2-N4-C5 175°; S2-N4-C5-C6 -92°; O1-S2-C19-C20 -25°", "energy_above_the_lowest_kj_per_mol": 0.00}
{"conformer": "2", "shape": "O1-S2-N4-C5 -58°; S2-N4-C5-C6 -93°; O1-S2-C19-C20 -160°", "energy_above_the_lowest_kj_per_mol": 0.02}
{"conformer": "3", "shape": "O1-S2-N4-C5 -53°; S2-N4-C5-C6 68°; O1-S2-C19-C20 -141°", "energy_above_the_lowest_kj_per_mol": 1.38}
{"conformer": "4", "shape": "O1-S2-N4-C5 -175°; S2-N4-C5-C6 -70°; O1-S2-C19-C20 7°", "energy_above_the_lowest_kj_per_mol": 1.46}
{"conformer": "5", "shape": "O1-S2-N4-C5 168°; S2-N4-C5-C6 -73°; O1-S2-C19-C20 -166°", "energy_above_the_lowest_kj_per_mol": 2.05}

C#Cc1csc(Sc2ccc(NCC(C)C)cc2)c1O:

{"conformer": "1", "shape": "S5-C6-S7-C8 -85°; C6-S7-C8-C9 -30°; C10-C11-N12-C13 -24°; C11-N12-C13-C14 -63°; N12-C13-C14-C15 -58°", "energy_above_the_lowest_kj_per_mol": 0.00}
{"conformer": "2", "shape": "S5-C6-S7-C8 -85°; C6-S7-C8-C9 146°; C10-C11-N12-C13 166°; C11-N12-C13-C14 89°; N12-C13-C14-C15 -172°", "energy_above_the_lowest_kj_per_mol": 1.56}
{"conformer": "3", "shape": "S5-C6-S7-C8 -83°; C6-S7-C8-C9 -55°; C10-C11-N12-C13 14°; C11-N12-C13-C14 -88°; N12-C13-C14-C15 -64°", "energy_above_the_lowest_kj_per_mol": 1.90}
{"conformer": "4", "shape": "S5-C6-S7-C8 -88°; C6-S7-C8-C9 -102°; C10-C11-N12-C13 161°; C11-N12-C13-C14 -65°; N12-C13-C14-C15 -60°", "energy_above_the_lowest_kj_per_mol": 2.18}
{"conformer": "5", "shape": "S5-C6-S7-C8 86°; C6-S7-C8-C9 17°; C10-C11-N12-C13 15°; C11-N12-C13-C14 174°; N12-C13-C14-C15 -67°", "energy_above_the_lowest_kj_per_mol": 2.28}

CC[C@H]1CCC[C@H](CO)N1:

{"conformer": "1", "shape": "C1-C2-C3-C4 174°; C6-C7-C8-O9 -176°; C7-C8-O9-H26 32°; C2 on C3 equatorial; C8 on C7 axial; hydrogen bond O9-H···N10 2.11 Å", "energy_above_the_lowest_kj_per_mol": 0.00}
{"conformer": "2", "shape": "C1-C2-C3-C4 62°; C6-C7-C8-O9 -176°; C7-C8-O9-H26 32°; C2 on C3 equatorial; C8 on C7 axial; hydrogen bond O9-H···N10 2.11 Å", "energy_above_the_lowest_kj_per_mol": 1.15}
{"conformer": "3", "shape": "C1-C2-C3-C4 63°; C6-C7-C8-O9 59°; C7-C8-O9-H26 178°; C2 on C3 equatorial; C8 on C7 axial", "energy_above_the_lowest_kj_per_mol": 15.56}
{"conformer": "4", "shape": "C1-C2-C3-C4 177°; C6-C7-C8-O9 -65°; C7-C8-O9-H26 -43°; hydrogen bond O9-H···N10 2.20 Å", "energy_above_the_lowest_kj_per_mol": 18.52}
{"conformer": "5", "shape": "C1-C2-C3-C4 66°; C6-C7-C8-O9 -64°; C7-C8-O9-H26 -43°; hydrogen bond O9-H···N10 2.21 Å", "energy_above_the_lowest_kj_per_mol": 18.59}